Geometry, calculated (isolated molecules, Å, at the energy minimum)

30
C10H17NO2
H -1.96 1.20 1.37
H 3.08 1.22 0.20
C 1.19 0.81 -0.82
H -0.08 -1.44 2.02
H 2.99 1.81 -1.46
H 2.33 -0.57 -2.02
N -2.07 -2.46 -0.28
H -2.19 -3.35 -0.74
H 1.02 1.43 -2.88
C 0.68 -0.76 2.36
H 2.13 2.67 -0.18
C 1.64 -0.60 -1.17
H 1.21 -1.01 3.27
H -1.27 -1.89 -0.49
H 2.15 -1.08 -0.34
H 0.11 2.44 -1.76
H 1.74 1.03 2.07
O -0.84 -0.03 0.15
C 0.97 0.36 1.69
H -3.86 -0.25 1.50
C -3.15 -1.94 0.36
H -0.07 1.83 0.57
C -3.00 -0.59 0.94
H 0.79 -1.23 -1.46
C 0.29 0.80 0.43
C -1.95 0.24 0.86
C 2.42 1.68 -0.54
H -0.49 0.84 -2.19
O -4.19 -2.57 0.49
C 0.41 1.41 -1.98

Structure: C=C[C@H](O/C=C\C(N)=O)C(C)(C)C

22
C8H10ClNO2
H -0.21 -1.00 0.52
C 0.40 -2.50 -0.84
H 2.17 2.07 2.73
H -0.38 2.25 3.67
C 0.31 -0.06 -1.34
H 0.19 -4.34 -1.65
H -1.28 1.39 -1.19
N -0.29 -3.47 -1.47
C 1.22 1.97 2.24
H 0.15 -0.24 -2.41
C -0.32 -1.19 -0.54
H 1.38 -0.11 -1.15
Cl -2.09 -1.25 -0.84
C -0.06 2.06 2.66
H -1.95 1.82 1.45
H -1.27 -3.38 -1.65
O 1.27 1.72 0.90
C -0.22 1.32 -0.97
C -0.02 1.64 0.47
O 1.57 -2.59 -0.52
H 0.29 2.07 -1.58
C -0.88 1.83 1.51

Structure: NC(=O)[C@H](Cl)CCc1ccco1